Deprotonation enthalpies of O=C(O)c1cc(CO)n[nH]1 (computed, isolated molecules, 298.15 K, machine-learned potential, ±2 kJ/mol)

| ion formed | atom | deprotonation enthalpy (kJ/mol) |
| --- | --- | --- |
| O=C([O-])c1cc(CO)n[nH]1 | O | 1374 |
| O=C(O)c1cc(CO)n[n-]1 | N | 1409 |
| O=C(O)c1cc(C[O-])n[nH]1 | O | 1540 |